Vibrations (computed, gas phase, harmonic)

**O=[N+]([O-])[C@]1(CCCc2cnc(Cl)nc2)C[C@@H]2CCCC[C@@H]2CCO1, C17H24ClN3O3**

Vibrational wavenumbers, cm⁻¹: 8, 19, 26, 48, 64, 76, 85, 104, 127, 140, 192, 192, 212, 238, 254, 275, 280, 306, 315, 327, 360, 377, 382, 390, 397, 413, 441, 445, 463, 503, 515, 532, 562, 600, 632, 649, 658, 673, 726, 766, 785, 797, 813, 831, 844, 851, 860, 877, 888, 901, 930, 939, 960, 980, 988, 998, 1013, 1036, 1048, 1054, 1062, 1070, 1082, 1094, 1104, 1110, 1115, 1130, 1161, 1170, 1182, 1193, 1210, 1214, 1234, 1252, 1258, 1264, 1282, 1284, 1297, 1302, 1306, 1331, 1333, 1338, 1352, 1366, 1370, 1372, 1381, 1382, 1390, 1392, 1397, 1410, 1417, 1421, 1424, 1427, 1440, 1474, 1478, 1484, 1490, 1496, 1496, 1502, 1503, 1516, 1516, 1589, 1615, 1631, 2987, 2996, 3017, 3021, 3022, 3031, 3034, 3035, 3036, 3041, 3042, 3048, 3066, 3077, 3080, 3084, 3085, 3090, 3092, 3101, 3103, 3107, 3164, 3165
Zero-point energy: 1064 kJ/mol
Entropy at 298.15 K (vibrations below 60 cm^-1 counted as 60): 639.3 J/(mol K)
Rotational constants (GHz): 0.372, 0.115, 0.096

**CO[C@](O)(CP(C)C)N(C)C, C7H18NO2P**

Vibrational wavenumbers, cm⁻¹: 59, 75, 86, 106, 137, 182, 198, 206, 209, 219, 235, 240, 250, 287, 328, 343, 392, 423, 428, 434, 528, 585, 616, 690, 721, 734, 788, 808, 835, 885, 926, 965, 969, 998, 1059, 1070, 1117, 1119, 1152, 1184, 1198, 1210, 1238, 1248, 1280, 1312, 1328, 1332, 1369, 1436, 1453, 1466, 1469, 1473, 1478, 1479, 1485, 1496, 1508, 1509, 1514, 1522, 1531, 3004, 3008, 3024, 3026, 3026, 3052, 3090, 3094, 3104, 3109, 3111, 3112, 3127, 3144, 3146, 3147, 3166, 3737
Zero-point energy: 665 kJ/mol
Entropy at 298.15 K (vibrations below 60 cm^-1 counted as 60): 496.0 J/(mol K)
Rotational constants (GHz): 1.304, 0.696, 0.563

**C[C@H](O)[C@@H](O)Cc1ccc(Cl)cc1, C10H13ClO2**

Vibrational wavenumbers, cm⁻¹: 39, 48, 50, 97, 147, 180, 229, 250, 308, 322, 328, 357, 380, 416, 418, 442, 461, 492, 527, 577, 643, 675, 735, 826, 833, 846, 881, 904, 952, 966, 984, 1033, 1037, 1085, 1096, 1120, 1124, 1126, 1164, 1197, 1210, 1234, 1260, 1298, 1304, 1312, 1338, 1372, 1384, 1399, 1435, 1438, 1452, 1484, 1500, 1509, 1531, 1620, 1646, 2987, 3007, 3047, 3049, 3104, 3128, 3140, 3175, 3183, 3212, 3213, 3807, 3822
Zero-point energy: 562 kJ/mol
Entropy at 298.15 K (vibrations below 60 cm^-1 counted as 60): 476.0 J/(mol K)
Rotational constants (GHz): 2.163, 0.260, 0.251

**C[Si](C)(CO)[C@H]1C[C@H]([N+](=O)[O-])CO1, C7H15NO4Si**

Vibrational wavenumbers, cm⁻¹: 16, 32, 56, 92, 98, 106, 149, 158, 173, 185, 193, 216, 242, 279, 297, 329, 374, 458, 518, 566, 634, 659, 691, 700, 714, 720, 738, 760, 790, 829, 864, 868, 876, 921, 953, 977, 1015, 1034, 1086, 1095, 1100, 1173, 1213, 1238, 1276, 1291, 1295, 1301, 1308, 1333, 1340, 1362, 1387, 1413, 1429, 1460, 1462, 1469, 1471, 1475, 1480, 1511, 1612, 2989, 3003, 3029, 3029, 3035, 3076, 3076, 3110, 3112, 3116, 3116, 3136, 3144, 3159, 3770
Zero-point energy: 597 kJ/mol
Entropy at 298.15 K (vibrations below 60 cm^-1 counted as 60): 523.8 J/(mol K)
Rotational constants (GHz): 1.271, 0.396, 0.365

**CN(C)/C=C/C(=O)OCc1ccc(Cl)cc1, C12H14ClNO2**

Vibrational wavenumbers, cm⁻¹: 17, 26, 44, 67, 98, 108, 117, 152, 174, 204, 224, 246, 283, 298, 321, 362, 373, 409, 416, 441, 474, 544, 577, 642, 668, 725, 740, 751, 812, 821, 843, 862, 872, 955, 969, 988, 1004, 1009, 1037, 1054, 1092, 1117, 1124, 1125, 1132, 1167, 1186, 1197, 1243, 1270, 1284, 1316, 1329, 1347, 1379, 1405, 1440, 1445, 1456, 1476, 1493, 1496, 1497, 1520, 1532, 1538, 1623, 1647, 1679, 1752, 3006, 3010, 3085, 3090, 3094, 3139, 3143, 3144, 3180, 3181, 3200, 3212, 3215, 3233
Zero-point energy: 634 kJ/mol
Entropy at 298.15 K (vibrations below 60 cm^-1 counted as 60): 541.0 J/(mol K)
Rotational constants (GHz): 0.878, 0.169, 0.157

**CN(C)/C=C\C(=O)OCc1ccc(Cl)cc1, C12H14ClNO2**

Vibrational wavenumbers, cm⁻¹: 14, 27, 42, 62, 78, 110, 115, 178, 201, 212, 244, 248, 286, 302, 312, 367, 403, 414, 419, 442, 472, 551, 642, 652, 670, 728, 742, 752, 799, 819, 833, 842, 864, 946, 966, 976, 984, 1014, 1034, 1039, 1098, 1109, 1117, 1124, 1134, 1171, 1188, 1197, 1241, 1249, 1283, 1303, 1316, 1346, 1402, 1429, 1440, 1458, 1468, 1486, 1489, 1494, 1499, 1516, 1532, 1548, 1624, 1647, 1673, 1741, 3022, 3041, 3081, 3083, 3118, 3133, 3136, 3139, 3145, 3181, 3198, 3212, 3214, 3216
Zero-point energy: 634 kJ/mol
Entropy at 298.15 K (vibrations below 60 cm^-1 counted as 60): 537.7 J/(mol K)
Rotational constants (GHz): 0.817, 0.211, 0.183